# Bond dissociation enthalpies of CCC=C[N+](=O)[O-], calculated (isolated molecules, 298.15 K, machine-learned potential, ±0.4 kcal/mol)

bond: radicals formed | bond dissociation enthalpy (kcal/mol)
C-N: [CH]=CCC + O=[N+][O-] | 73.1
C-C: methyl radical, [CH3] + [CH2]C=C[N+](=O)[O-] | 74.7
C-H: C[CH]C=C[N+](=O)[O-] + hydrogen atom, [H] | 82.8
C-H: [CH2]CC=C[N+](=O)[O-] + hydrogen atom, [H] | 102.2
C-C: ethyl radical, [CH2]C + [CH]=C[N+](=O)[O-] | 104.5
C-H: CC[C]=C[N+](=O)[O-] + hydrogen atom, [H] | 109.4
C-H: CCC=[C][N+](=O)[O-] + hydrogen atom, [H] | 116.7